**Calculated enthalpies of isomers (isolated molecules, 298.15 K)**

C5H7BrO2 (±0.18 kcal/mol):

| isomer | enthalpy above the lowest of these (kcal/mol) |
| --- | --- |
| O=C(O)CC/C=C\Br | 0.0 |
| O=C(O)CC/C=C/Br | 0.9 |

C5H10S2 (±0.3 kcal/mol):

| isomer | enthalpy above the lowest of these (kcal/mol) |
| --- | --- |
| CS[C@@H]1CC[C@H]1S | 19.5 |
| C=CCSCSC | 20.2 |
| S[C@@H]1CC[C@@H](S)C1 | 1.3 |
| SCSCC1CC1 | 24.6 |
| S[C@@H]1CCC[C@H]1S | 0.0 |
| CS/C=C\CSC | 17.7 |
| CC[C@@H]1CSCS1 | 0.7 |
| CSC/C=C/CS | 16.3 |

C8H18NP (±0.5 kcal/mol):

| isomer | enthalpy above the lowest of these (kcal/mol) |
| --- | --- |
| CP(C)[C@@H](N)CC1CCC1 | 11.5 |
| CP(C)C[C@@H](N)C1CCC1 | 9.2 |
| CP(C)/C=N/CC(C)(C)C | 0.0 |
| CP(C)C[C@@H](CN)C1CC1 | 13.0 |